**Calculated deprotonation enthalpy by substituent (gas phase, 298.15 K, machine-learned potential, ±2 kJ/mol)**

substituent,molecule,product,deprotonation enthalpy (kJ/mol)
phenyl,Brc1nc(-c2ccccc2)c[nH]1,Brc1nc(-c2ccccc2)c[n-]1,1389
tert-butyl,CC(C)(C)c1c[nH]c(Br)n1,CC(C)(C)c1c[n-]c(Br)n1,1414
aminomethyl,NCc1c[nH]c(Br)n1,NCc1c[n-]c(Br)n1,1404
dimethylamino,CN(C)c1c[nH]c(Br)n1,CN(C)c1c[n-]c(Br)n1,1419
acetamido,CC(=O)Nc1c[nH]c(Br)n1,CC(=O)Nc1c[n-]c(Br)n1,1395
methoxy,COc1c[nH]c(Br)n1,COc1c[n-]c(Br)n1,1413
cyano,N#Cc1c[nH]c(Br)n1,N#Cc1c[n-]c(Br)n1,1340
trifluoromethyl,FC(F)(F)c1c[nH]c(Br)n1,FC(F)(F)c1c[n-]c(Br)n1,1361
ethyl,CCc1c[nH]c(Br)n1,CCc1c[n-]c(Br)n1,1418
acetoxy,CC(=O)Oc1c[nH]c(Br)n1,CC(=O)Oc1c[n-]c(Br)n1,1384
amino,Nc1c[nH]c(Br)n1,Nc1c[n-]c(Br)n1,1421
hydroxymethyl,OCc1c[nH]c(Br)n1,OCc1c[n-]c(Br)n1,1394
methyl,Cc1c[nH]c(Br)n1,Cc1c[n-]c(Br)n1,1421
methylthio,CSc1c[nH]c(Br)n1,CSc1c[n-]c(Br)n1,1390
carboxy,O=C(O)c1c[nH]c(Br)n1,O=C(O)c1c[n-]c(Br)n1,1343
bromo,Brc1c[nH]c(Br)n1,Brc1c[n-]c(Br)n1,1375
ethynyl,C#Cc1c[nH]c(Br)n1,C#Cc1c[n-]c(Br)n1,1381
carbamoyl,NC(=O)c1c[nH]c(Br)n1,NC(=O)c1c[n-]c(Br)n1,1373
methoxycarbonyl,COC(=O)c1c[nH]c(Br)n1,COC(=O)c1c[n-]c(Br)n1,1372
isopropyl,CC(C)c1c[nH]c(Br)n1,CC(C)c1c[n-]c(Br)n1,1416